Conformers (computed, isolated molecules, atoms numbered as in the SMILES, hydrogens last, from a machine-learned potential, ±0.4 kJ/mol):

CP(C)c1ccoc1:

conformer	shape	relative energy (kJ/mol)
1	C1-P2-C4-C5 49°	0.00
2	C1-P2-C4-C5 176°	3.52
3	C1-P2-C4-C5 129°	7.52

C/C(=C/CCl)C1CCC1:

conformer	shape	relative energy (kJ/mol)
1	C2-C3-C4-Cl5 108°; C1-C2-C6-C7 35°	0.00
2	C2-C3-C4-Cl5 96°; C1-C2-C6-C7 -36°	0.19
3	C2-C3-C4-Cl5 109°; C1-C2-C6-C7 128°	8.97

C/C(=C\CCl)C1CCC1:

conformer	shape	relative energy (kJ/mol)
1	C2-C3-C4-Cl5 -110°; C1-C2-C6-C7 168°	0.00
2	C2-C3-C4-Cl5 97°; C1-C2-C6-C7 43°	3.44
3	C2-C3-C4-Cl5 108°; C1-C2-C6-C7 180°	6.99
4	C2-C3-C4-Cl5 -105°; C1-C2-C6-C7 51°	7.80

O=C(Oc1cnc2ccccc2c1)C1CCCC1:

conformer	shape	relative energy (kJ/mol)
1	O1-C2-O3-C4 -3°; C2-O3-C4-C5 -64°; O1-C2-C14-C15 92°	0.00
2	O1-C2-O3-C4 1°; C2-O3-C4-C5 -67°; O1-C2-C14-C15 15°	0.26
3	O1-C2-O3-C4 0°; C2-O3-C4-C5 67°; O1-C2-C14-C15 -14°	0.26
4	O1-C2-O3-C4 -3°; C2-O3-C4-C5 -71°; O1-C2-C14-C15 93°	0.31
5	O1-C2-O3-C4 -1°; C2-O3-C4-C5 -65°; O1-C2-C14-C15 113°	2.58

C=C[C@@H](C#CC)OC(=O)CCOC:

conformer	shape	relative energy (kJ/mol)
1	C1-C2-C3-C4 6°; C2-C3-O7-C8 152°; C3-O7-C8-O9 -2°; O7-C8-C10-C11 144°; C8-C10-C11-O12 -69°	0.00
2	C1-C2-C3-C4 5°; C2-C3-O7-C8 84°; C3-O7-C8-O9 4°; O7-C8-C10-C11 53°; C8-C10-C11-O12 56°	1.01
3	C1-C2-C3-C4 131°; C2-C3-O7-C8 88°; C3-O7-C8-O9 1°; O7-C8-C10-C11 -48°; C8-C10-C11-O12 -60°	2.67
4	C1-C2-C3-C4 5°; C2-C3-O7-C8 152°; C3-O7-C8-O9 -6°; O7-C8-C10-C11 -53°; C8-C10-C11-O12 -59°	2.82
5	C1-C2-C3-C4 -124°; C2-C3-O7-C8 155°; C3-O7-C8-O9 -2°; O7-C8-C10-C11 178°; C8-C10-C11-O12 180°	3.63

CC(=O)Nc1c(/C=N/O)cccc1CO:

conformer	shape	relative energy (kJ/mol)
1	C1-C2-N4-C5 167°; C2-N4-C5-C6 -123°; C5-C6-C7-N8 -10°; C7-N8-O9-H21 -180°; C12-C13-C14-O15 73°; hydrogen bond N4-H···N8 1.99 Å; hydrogen bond O15-H···O3 1.93 Å	0.00
2	C1-C2-N4-C5 -167°; C2-N4-C5-C6 124°; C5-C6-C7-N8 10°; C7-N8-O9-H21 180°; C12-C13-C14-O15 32°; hydrogen bond N4-H···N8 1.99 Å	12.44
3	C1-C2-N4-C5 -168°; C2-N4-C5-C6 124°; C5-C6-C7-N8 10°; C7-N8-O9-H21 -180°; C12-C13-C14-O15 30°; hydrogen bond N4-H···N8 1.98 Å	14.19
4	C1-C2-N4-C5 -165°; C2-N4-C5-C6 114°; C5-C6-C7-N8 11°; C7-N8-O9-H21 180°; C12-C13-C14-O15 121°; hydrogen bond N4-H···N8 2.01 Å	17.74